Conformers of CP(C)CC(C)(C)c1nc[nH]n1, calculated (isolated molecules, atoms numbered as in the SMILES, hydrogens last, from a machine-learned potential, ±0.004 eV)

| conformer | shape | energy above the lowest (eV) |
| --- | --- | --- |
| 1 | C1-P2-C4-C5 83°; P2-C4-C5-C6 177°; C4-C5-C8-N9 -63° | 0.000 |
| 2 | C1-P2-C4-C5 98°; P2-C4-C5-C6 -61°; C4-C5-C8-N9 50° | 0.018 |
| 3 | C1-P2-C4-C5 -98°; P2-C4-C5-C6 -66°; C4-C5-C8-N9 -64° | 0.045 |
| 4 | C1-P2-C4-C5 -98°; P2-C4-C5-C6 -65°; C4-C5-C8-N9 -180° | 0.054 |